# Bonds broken and formed, computed (isolated molecules, 298.15 K, bond dissociation enthalpies in kcal/mol, from a machine-learned potential, ±0.5 kcal/mol)

[N-]=[N+]=NCC=CCCl + C (methane) -> CN=[N+]=[N-] (methyl azide) + CC=CCCl
Broken: N-C in [N-]=[N+]=NCC=CCCl 56.9, C-H in C (methane) 104.7
Formed: N-C in CN=[N+]=[N-] (methyl azide) 71.0, C-H in CC=CCCl 87.2
ΔH = 161.6 - 158.2 = 3.4 kcal/mol